Geometry and vibrations of C=C(C)[C@H](Br)CCC(C)C, C9H17Br, calculated (gas phase, Å, at the energy minimum):

Frequencies (harmonic, cm-1): 29, 59, 72, 99, 141, 158, 181, 215, 228, 255, 261, 284, 384, 392, 435, 455, 474, 552, 658, 763, 764, 819, 847, 924, 930, 947, 969, 975, 996, 1031, 1062, 1070, 1087, 1147, 1156, 1198, 1206, 1236, 1285, 1317, 1323, 1358, 1365, 1376, 1401, 1408, 1416, 1423, 1458, 1481, 1490, 1496, 1499, 1502, 1510, 1512, 1519, 1698, 3010, 3015, 3026, 3028, 3035, 3051, 3055, 3096, 3098, 3100, 3102, 3111, 3113, 3119, 3134, 3144, 3234
Zero-point energy: 6.556 eV
Entropy at 298.15 K (vibrations below 60 cm^-1 counted as 60): 477.3 J/(mol K)
Rotational constants (GHz): 1.369, 0.429, 0.378

27
C9H17Br
H 0.9431 -3.5482 0.5782
H 2.3468 -3.0603 -1.4352
H -0.3771 -2.4892 1.0574
Br -3.4641 1.4869 0.1279
H -1.5926 1.7053 2.4182
H 1.2956 -1.9810 1.3035
H -1.3267 -0.5092 0.7539
H -0.0932 2.6405 2.5086
H 0.9495 0.1412 -0.0540
H 2.1014 -1.5771 -2.3610
H -1.8573 -0.7384 -0.8995
C 2.0546 -2.0129 -1.3630
H 0.4380 3.9570 0.5901
C -0.1627 3.2912 -0.0140
C -0.6124 1.8547 1.9652
H -0.0516 0.9264 2.0879
H 0.3978 0.0388 -1.7122
H 2.7917 -1.5028 -0.7397
C 0.2622 -0.3946 -0.7167
H -0.2747 3.5316 -1.0625
C 0.6635 -1.8682 -0.7590
C -1.5554 1.3051 -0.3564
C -0.7485 2.2153 0.5168
H -1.5221 1.6514 -1.3864
C -1.1775 -0.1632 -0.2688
H -0.0498 -2.3925 -1.4034
C 0.6217 -2.5077 0.6240